Geometry and vibrations, computed (isolated molecules, Å, at the energy minimum):

C[S@](=O)c1cccc(B(O)O)c1, C7H9BO3S:

Harmonic vibrations (cm^-1): 34, 44, 104, 112, 145, 208, 235, 261, 322, 332, 363, 403, 414, 483, 503, 518, 535, 591, 675, 678, 692, 719, 805, 810, 932, 946, 952, 976, 999, 1008, 1011, 1033, 1092, 1107, 1128, 1149, 1190, 1290, 1329, 1345, 1387, 1409, 1452, 1457, 1469, 1513, 1616, 1643, 3044, 3154, 3158, 3159, 3170, 3191, 3206, 3859, 3886
Zero-point energy: 99.0 kcal/mol
Entropy at 298.15 K (vibrations below 60 cm^-1 counted as 60): 453.0 J/(mol K)
Rotational constants (GHz): 1.466, 0.487, 0.388

21
C[S@](=O)c1cccc(B(O)O)c1
H 1.884 0.123 2.459
H -1.007 -3.046 -0.341
H 1.741 1.912 2.410
C -0.456 -0.482 0.198
B -0.594 -1.965 -1.926
C -0.397 -0.593 -1.195
O -0.446 -1.994 -3.278
C 1.389 0.995 2.881
H 0.170 2.691 -1.913
S -0.380 0.819 2.599
C -0.159 0.569 -1.939
O -0.906 -3.131 -1.289
H 1.535 1.040 3.957
C 0.002 1.804 -1.319
O -0.738 -0.541 3.064
H -0.643 -1.332 0.846
H -0.110 0.497 -3.016
H -0.589 -2.874 -3.632
C -0.064 1.901 0.066
C -0.276 0.747 0.812
H 0.044 2.861 0.556

C[S@](=O)c1cccc(F)c1, C7H7FOS:

Harmonic vibrations (cm^-1): 45, 117, 156, 229, 237, 264, 321, 362, 402, 458, 490, 527, 588, 682, 693, 696, 796, 900, 906, 920, 952, 975, 990, 1016, 1070, 1100, 1126, 1173, 1252, 1294, 1330, 1339, 1452, 1465, 1470, 1511, 1640, 1643, 3044, 3156, 3159, 3182, 3204, 3207, 3221
Zero-point energy: 78.3 kcal/mol
Entropy at 298.15 K (vibrations below 60 cm^-1 counted as 60): 397.6 J/(mol K)
Rotational constants (GHz): 2.165, 0.772, 0.624

17
C[S@](=O)c1cccc(F)c1
H -1.939 -1.717 2.428
H 0.738 -1.854 -0.921
H 1.050 2.185 -2.820
C -0.028 0.768 1.110
C -0.931 0.139 1.957
C 0.259 -1.303 -0.123
H -0.178 0.938 -2.451
C -1.247 -1.205 1.778
C 0.544 0.040 0.072
F -0.939 -3.192 0.577
H 0.232 1.808 1.259
H -0.027 2.393 -1.409
S 1.726 0.804 -1.038
C 0.503 1.675 -2.031
O 2.266 -0.272 -1.899
C -0.642 -1.896 0.743
H -1.387 0.690 2.767

C[S@](=O)c1cccc(Oc2ccccc2)c1, C13H12O2S:

Harmonic vibrations (cm^-1): 16, 30, 45, 63, 123, 144, 214, 225, 246, 272, 322, 326, 364, 381, 419, 457, 468, 502, 573, 576, 620, 639, 683, 693, 700, 707, 774, 796, 833, 843, 905, 911, 924, 932, 952, 974, 983, 990, 1002, 1012, 1020, 1044, 1080, 1095, 1106, 1124, 1171, 1175, 1183, 1228, 1277, 1294, 1323, 1328, 1345, 1350, 1452, 1461, 1469, 1491, 1509, 1529, 1628, 1634, 1643, 1653, 3043, 3154, 3158, 3179, 3187, 3194, 3196, 3198, 3204, 3210, 3213, 3215
Zero-point energy: 136.4 kcal/mol
Entropy at 298.15 K (vibrations below 60 cm^-1 counted as 60): 500.6 J/(mol K)
Rotational constants (GHz): 0.782, 0.302, 0.243

28
C[S@](=O)c1cccc(Oc2ccccc2)c1
H -2.562 -0.146 -3.624
H 1.918 1.328 -3.918
H 2.672 0.588 -2.466
C -0.491 0.246 3.503
H -2.667 -1.622 -1.629
C -0.037 0.308 -0.719
H -1.567 0.707 1.694
C -0.632 -1.222 1.616
O -1.128 -1.568 0.374
C -0.959 -0.015 2.221
C 0.283 -0.694 4.177
C -0.889 0.984 -2.894
H 0.674 0.471 0.080
H 1.191 -2.637 4.079
H 0.642 -0.485 5.174
C -1.851 -0.019 -2.820
C 0.592 -1.901 3.561
O 1.894 2.440 -0.549
C 2.398 1.518 -2.960
C 0.009 1.118 -1.843
H -0.738 1.185 3.977
H -0.848 1.650 -3.745
C -1.017 -0.679 -0.660
C 0.139 -2.169 2.274
H 3.268 2.157 -3.089
S 1.257 2.404 -1.885
C -1.919 -0.847 -1.707
H 0.367 -3.100 1.776

C[S@](=O)c1cccc(S(C)(=O)=O)c1, C8H10O3S2:

Harmonic vibrations (cm^-1): 31, 43, 97, 110, 134, 202, 219, 238, 244, 270, 278, 318, 345, 362, 426, 443, 472, 501, 541, 579, 670, 693, 701, 757, 800, 825, 923, 953, 960, 975, 976, 979, 1011, 1016, 1096, 1102, 1117, 1143, 1180, 1195, 1299, 1332, 1338, 1353, 1382, 1441, 1452, 1459, 1462, 1470, 1498, 1622, 1628, 3044, 3060, 3154, 3160, 3166, 3176, 3184, 3192, 3202, 3213
Zero-point energy: 107.5 kcal/mol
Entropy at 298.15 K (vibrations below 60 cm^-1 counted as 60): 478.1 J/(mol K)
Rotational constants (GHz): 1.365, 0.344, 0.306

23
C[S@](=O)c1cccc(S(C)(=O)=O)c1
C 1.271 -0.072 1.674
C 0.105 1.769 0.641
H -0.284 -4.334 1.474
O -2.141 0.394 -2.163
C -0.286 2.076 -2.832
C -0.383 0.893 -0.326
C 0.939 1.280 1.639
C 0.753 -0.928 0.712
C -0.372 -3.255 1.375
C -0.066 -0.458 -0.308
H 1.326 1.950 2.393
H -0.567 -2.793 2.341
O 2.170 -2.798 1.905
H -1.147 -3.002 0.654
H -0.893 2.464 -3.648
S -1.429 1.509 -1.611
H 0.318 1.239 -3.170
H 1.922 -0.483 2.435
H -0.183 2.810 0.610
S 1.219 -2.659 0.781
H 0.328 2.864 -2.406
O -2.129 2.650 -1.103
H -0.470 -1.115 -1.068

CSc1cccc(B(O)O)c1, C7H9BO2S:

Harmonic vibrations (cm^-1): 26, 47, 114, 127, 176, 220, 252, 311, 344, 388, 411, 469, 479, 500, 534, 585, 675, 680, 712, 750, 797, 809, 910, 918, 975, 988, 991, 1001, 1012, 1031, 1107, 1126, 1158, 1198, 1294, 1347, 1364, 1378, 1410, 1450, 1477, 1493, 1514, 1618, 1635, 3048, 3140, 3150, 3154, 3178, 3200, 3216, 3860, 3895
Zero-point energy: 96.7 kcal/mol
Entropy at 298.15 K (vibrations below 60 cm^-1 counted as 60): 435.0 J/(mol K)
Rotational constants (GHz): 1.591, 0.599, 0.437

20
CSc1cccc(B(O)O)c1
C -0.253 -1.275 -2.108
C 0.881 -0.483 -2.025
H -3.303 -1.706 0.509
O -1.574 0.106 2.443
C 0.222 0.224 0.180
B -1.918 -0.587 1.322
C -0.931 -0.570 0.108
H -2.247 0.037 3.122
H 1.648 2.688 0.804
O -3.110 -1.256 1.331
H 1.581 -0.448 -2.850
H 3.419 2.683 0.766
H -0.432 -1.859 -3.000
H 0.389 0.797 1.080
H -2.031 -1.949 -1.141
H 2.558 1.339 1.536
S 2.597 1.241 -0.876
C 2.530 2.059 0.721
C -1.155 -1.318 -1.048
C 1.128 0.276 -0.875

CSc1cccc(C(=O)O)c1, C8H8O2S:

Harmonic vibrations (cm^-1): 49, 59, 131, 142, 187, 243, 256, 336, 366, 420, 423, 492, 527, 606, 639, 694, 695, 751, 762, 824, 844, 914, 937, 976, 991, 999, 1014, 1110, 1121, 1134, 1190, 1219, 1303, 1344, 1362, 1387, 1463, 1478, 1493, 1510, 1625, 1639, 1795, 3048, 3139, 3151, 3180, 3200, 3225, 3227, 3779
Zero-point energy: 90.6 kcal/mol
Entropy at 298.15 K (vibrations below 60 cm^-1 counted as 60): 423.6 J/(mol K)
Rotational constants (GHz): 1.696, 0.621, 0.456

19
CSc1cccc(C(=O)O)c1
H -0.518 1.640 2.718
C -0.624 -0.495 -0.900
H 0.221 2.799 1.578
H -0.170 -2.100 -2.248
C -1.970 -0.201 -1.451
C 1.060 0.062 0.734
O -2.693 0.683 -1.065
H 0.753 2.746 3.267
C 1.433 -1.724 -0.857
C -0.190 0.288 0.171
C 0.400 2.148 2.430
S 1.714 0.974 2.086
H -0.854 1.057 0.535
H -3.205 -0.752 -2.727
C 1.871 -0.953 0.208
H 2.071 -2.502 -1.250
C 0.179 -1.503 -1.420
H 2.846 -1.132 0.641
O -2.325 -1.035 -2.450